Electron affinities of radicals (computed, gas phase, 298.15 K, machine-learned potential, ±3 kJ/mol)

| radical | anion | electron affinity (kJ/mol) |
| --- | --- | --- |
| O=C([N]c1ccc2ccccc2c1)NC1CCCCC1 | O=C([N-]c1ccc2ccccc2c1)NC1CCCCC1 | 253 |
| O=C([N]C1CCCCC1)Nc1ccc2ccccc2c1 | O=C([N-]C1CCCCC1)Nc1ccc2ccccc2c1 | 278 |